Calculated deprotonation enthalpies of Fc1cscc1S (isolated molecules, 298.15 K, ±1.8 kJ/mol):

ion formed: atom; deprotonation enthalpy (kJ/mol)
- Fc1cscc1[S-]: S; 1407